**Enthalpies of homolysis, computed (isolated molecules, 298.15 K, ±1.8 kJ/mol)**

C=CC=CCS(C)(=O)=O:

bond: radicals formed, enthalpy of homolysis (kJ/mol)
- C-S: [CH2]C=CC=C + C[S](=O)=O, 222.0
- C-S: C=CC=CC[S](=O)=O + [CH3], 302.3
- C-H: C=CC=C[CH]S(C)(=O)=O + [H], 344.7
- C-H: C=[C]C=CCS(C)(=O)=O + [H], 423.8
- C-H: C=C[C]=CCS(C)(=O)=O + [H], 429.7
- C-H: [CH2]S(=O)(=O)CC=CC=C + [H], 437.4
- C-C: [CH]=CC=C + [CH2]S(C)(=O)=O, 442.7
- C-H: C=CC=[C]CS(C)(=O)=O + [H], 461.7
- C-H: [CH]=CC=CCS(C)(=O)=O + [H], 471.7
- C-C: [CH]=C + [CH]=CCS(C)(=O)=O, 488.6

C=CC=CC[N+](=O)[O-]:

- C-N: [CH2]C=CC=C + O=[N+][O-], 170.3
- C-H: C=CC=C[CH][N+](=O)[O-] + [H], 328.8
- C-H: C=[C]C=CC[N+](=O)[O-] + [H], 422.4
- C-C: [CH]=CC=C + [CH2][N+](=O)[O-], 425.1
- C-H: C=C[C]=CC[N+](=O)[O-] + [H], 429.5
- C-H: C=CC=[C]C[N+](=O)[O-] + [H], 466.5
- C-H: [CH]=CC=CC[N+](=O)[O-] + [H], 468.5
- C-C: [CH]=C + [CH]=CC[N+](=O)[O-], 488.9

C=CCB(O)O:

- C-H: C=C[CH]B(O)O + [H], 349.9
- C-B: [CH2]C=C + O[B]O, 377.1
- C-C: [CH]=C + [CH2]B(O)O, 407.0
- C-H: C=[C]CB(O)O + [H], 447.2
- C-H: [CH]=CCB(O)O + [H], 464.7
- O-H: C=CCB([O])O + [H], 484.7
- B-O: C=CC[B]O + [OH], 628.8

C=CCC#CC:

- C-H: C=C[CH]C#CC + [H], 328.2
- C-C: [CH]=C + [CH2]C#CC, 371.5
- C-H: [CH2]C#CCC=C + [H], 380.5
- C-H: C=[C]CC#CC + [H], 456.1
- C-C: [CH2]C=C + [C]#CC, 457.8
- C-H: [CH]=CCC#CC + [H], 468.6
- C-C: [C]#CCC=C + [CH3], 524.8

C=CCC(C)(C)C:

- C-C: [CH2]C=C + C[C](C)C, 301.6
- C-H: C=C[CH]C(C)(C)C + [H], 358.4
- C-C: C=CC[C](C)C + [CH3], 365.9
- C-C: [CH]=C + [CH2]C(C)(C)C, 421.5
- C-H: [CH2]C(C)(C)CC=C + [H], 427.2
- C-H: C=[C]CC(C)(C)C + [H], 447.9
- C-H: [CH]=CCC(C)(C)C + [H], 464.7

C=CCC(F)(F)F:

- C-C: [CH2]C=C + F[C](F)F, 361.1
- C-H: C=C[CH]C(F)(F)F + [H], 368.6
- C-C: [CH]=C + [CH2]C(F)(F)F, 432.1
- C-H: C=[C]CC(F)(F)F + [H], 459.1
- C-H: [CH]=CCC(F)(F)F + [H], 467.1
- C-F: C=CC[C](F)F + [F], 534.9

C=CCC(F)F:

- C-C: [CH2]C=C + F[CH]F, 339.8
- C-H: C=C[CH]C(F)F + [H], 368.1
- C-H: C=CC[C](F)F + [H], 426.1
- C-C: [CH]=C + [CH2]C(F)F, 430.1
- C-H: C=[C]CC(F)F + [H], 456.4
- C-H: [CH]=CCC(F)F + [H], 466.0
- C-F: C=CC[CH]F + [F], 509.2

C=CCC1CCC1:

- C-C: [CH2]C=C + [CH]1CCC1, 317.4
- C-H: C=C[CH]C1CCC1 + [H], 356.7
- C-H: C=CC[C]1CCC1 + [H], 412.6
- C-C: [CH]=C + [CH2]C1CCC1, 416.7
- C-H: C=CCC1C[CH]C1 + [H], 417.9
- C-H: C=CCC1[CH]CC1 + [H], 419.5
- C-H: C=[C]CC1CCC1 + [H], 450.1
- C-H: [CH]=CCC1CCC1 + [H], 464.8